# Computed vibrations (gas phase, harmonic)

## O=C(/C=C\C1CC1)Cc1ccco1, C11H12O2

Vibrational wavenumbers, cm⁻¹: 18, 28, 55, 66, 81, 147, 217, 239, 296, 314, 380, 434, 460, 606, 611, 647, 719, 748, 756, 772, 799, 822, 828, 838, 878, 899, 909, 912, 929, 961, 967, 1012, 1030, 1050, 1079, 1100, 1137, 1151, 1172, 1179, 1209, 1212, 1216, 1242, 1287, 1293, 1316, 1346, 1424, 1455, 1475, 1478, 1511, 1549, 1642, 1664, 1744, 3056, 3117, 3122, 3147, 3151, 3181, 3235, 3240, 3252, 3256, 3268, 3293
Zero-point energy: 128.1 kcal/mol
Entropy at 298.15 K (vibrations below 60 cm^-1 counted as 60): 465.8 J/(mol K)
Rotational constants (GHz): 1.816, 0.367, 0.343

## C[C@H](CS(C)(=O)=O)[C@H]1CCCCO1, C9H18O3S

Vibrational wavenumbers, cm⁻¹: 19, 40, 79, 124, 143, 178, 203, 213, 224, 262, 292, 300, 316, 366, 373, 414, 459, 472, 509, 534, 554, 614, 745, 772, 812, 847, 863, 885, 908, 918, 955, 966, 974, 981, 1024, 1044, 1069, 1102, 1108, 1130, 1155, 1174, 1176, 1199, 1216, 1246, 1286, 1295, 1307, 1341, 1351, 1358, 1369, 1377, 1378, 1389, 1393, 1409, 1425, 1435, 1446, 1464, 1464, 1479, 1487, 1500, 1506, 1513, 1516, 2996, 3004, 3029, 3035, 3037, 3044, 3056, 3059, 3063, 3082, 3086, 3094, 3105, 3118, 3128, 3133, 3168, 3176
Zero-point energy: 169.9 kcal/mol
Entropy at 298.15 K (vibrations below 60 cm^-1 counted as 60): 486.0 J/(mol K)
Rotational constants (GHz): 1.267, 0.428, 0.389

## C[C@H](CS(C)(=O)=O)[C@@H]1CCCCO1, C9H18O3S

Vibrational wavenumbers, cm⁻¹: 25, 47, 75, 96, 132, 169, 206, 212, 231, 250, 290, 307, 328, 367, 400, 408, 447, 463, 495, 517, 538, 592, 753, 772, 826, 855, 864, 879, 906, 922, 950, 966, 968, 982, 1029, 1065, 1072, 1093, 1114, 1139, 1158, 1177, 1183, 1209, 1222, 1247, 1266, 1296, 1303, 1331, 1351, 1353, 1361, 1372, 1385, 1389, 1392, 1412, 1417, 1430, 1456, 1464, 1465, 1479, 1487, 1498, 1506, 1510, 1518, 2933, 2978, 3024, 3036, 3037, 3040, 3055, 3061, 3065, 3085, 3092, 3102, 3106, 3119, 3132, 3145, 3166, 3176
Zero-point energy: 169.7 kcal/mol
Entropy at 298.15 K (vibrations below 60 cm^-1 counted as 60): 490.6 J/(mol K)
Rotational constants (GHz): 1.616, 0.340, 0.306